Deprotonation enthalpies, computed (isolated molecules, 298.15 K, machine-learned potential, ±2 kJ/mol):

OCCN1CCCN1

| ion formed | atom | deprotonation enthalpy (kJ/mol) |
| --- | --- | --- |
| [O-]CCN1CCCN1 | O | 1551.1 |
| OCCN1CCC[N-]1 | N | 1570.0 |

OCCN1CCCNC1

| ion formed | atom | deprotonation enthalpy (kJ/mol) |
| --- | --- | --- |
| [O-]CCN1CCCNC1 | O | 1565.8 |
| OCCN1CCC[N-]C1 | N | 1601.0 |

OCCN1CCCOC1

| ion formed | atom | deprotonation enthalpy (kJ/mol) |
| --- | --- | --- |
| [O-]CCN1CCCOC1 | O | 1558.6 |

OCCNNC1CCC1

| ion formed | atom | deprotonation enthalpy (kJ/mol) |
| --- | --- | --- |
| [O-]CCNNC1CCC1 | O | 1541.0 |
| OCCN[N-]C1CCC1 | N | 1556.9 |
| OCC[N-]NC1CCC1 | N | 1581.5 |